Interaction energies (calculated, gas phase, molecules kept rigid in the shapes that they have in contact, zero with the same shapes far apart, machine-learned potential, ±0.4 kJ/mol)

**COC(=O)O and pyrrole (c1cc[nH]c1), O···H**

| distance (Å) | energy (kJ/mol) |
| --- | --- |
| 1.60 | -10 |
| 1.80 | -24 |
| 2.00 | -27 |
| 2.20 | -26 |
| 2.40 | -23 |
| 2.70 | -17 |
| 3.00 | -13 |
| 3.50 | -8 |
| 4.00 | -5 |
| 5.00 | -2 |
| 6.00 | -1 |
| 8.00 | 0 |

**C=C(C)/C=C/S and acetone (CC(C)=O), S···O**

| distance (Å) | energy (kJ/mol) |
| --- | --- |
| 3.10 | -16 |
| 3.30 | -24 |
| 3.50 | -26 |
| 3.70 | -24 |
| 3.90 | -22 |
| 4.20 | -18 |
| 4.50 | -14 |
| 5.00 | -9 |
| 5.50 | -6 |
| 6.50 | -3 |
| 7.50 | -1 |
| 9.50 | 0 |

**C=C/C=C/OC and dimethylamine (CNC), C···C**

| distance (Å) | energy (kJ/mol) |
| --- | --- |
| 3.17 | -9 |
| 3.37 | -16 |
| 3.57 | -17 |
| 3.77 | -16 |
| 3.97 | -15 |
| 4.27 | -12 |
| 4.57 | -9 |
| 5.07 | -6 |
| 5.57 | -4 |
| 6.57 | -2 |
| 7.57 | -1 |
| 9.57 | 0 |

**N#CCCN and trimethylamine (CN(C)C), H···N**

| distance (Å) | energy (kJ/mol) |
| --- | --- |
| 1.81 | -14 |
| 2.01 | -25 |
| 2.21 | -28 |
| 2.41 | -27 |
| 2.61 | -24 |
| 2.91 | -19 |
| 3.21 | -14 |
| 3.71 | -9 |
| 4.21 | -6 |
| 5.21 | -3 |
| 6.21 | -2 |
| 8.21 | -1 |